## Computed conformers of OCC[C@@H]1CCO[C@H](SCN2CNC[C@H](C/C=N/O)C2)O1 (gas phase, atoms numbered as in the SMILES, hydrogens last, ±0.4 kJ/mol)

conformer,shape,relative energy (kJ/mol)
1,H22-O1-C2-C3 -53°; O1-C2-C3-C4 77°; C2-C3-C4-C5 72°; O7-C8-S9-C10 69°; C8-S9-C10-N11 68°; hydrogen bond O1-H···O21 2.02 Å,0.00
2,H22-O1-C2-C3 -178°; O1-C2-C3-C4 -174°; C2-C3-C4-C5 -64°; O7-C8-S9-C10 178°; C8-S9-C10-N11 -61°; C3 on C4 equatorial; S9 on C8 equatorial; C10 on N11 axial; C16 on C15 equatorial,8.93
3,H22-O1-C2-C3 54°; O1-C2-C3-C4 -73°; C2-C3-C4-C5 174°; O7-C8-S9-C10 -167°; C8-S9-C10-N11 -55°; hydrogen bond O1-H···O21 1.94 Å,9.21
4,H22-O1-C2-C3 48°; O1-C2-C3-C4 -77°; C2-C3-C4-C5 174°; O7-C8-S9-C10 143°; C8-S9-C10-N11 82°; hydrogen bond O1-H···O21 1.99 Å,9.61
5,H22-O1-C2-C3 -35°; O1-C2-C3-C4 68°; C2-C3-C4-C5 57°; O7-C8-S9-C10 -34°; C8-S9-C10-N11 -100°; hydrogen bond O1-H···O21 1.97 Å,9.77